Geometry (computed, gas phase, Å, at the energy minimum)

24
C10H12O2
C -1.271 0.638 -2.251
H 3.228 0.440 1.181
H -3.017 1.473 1.744
C -2.464 0.811 1.082
H 2.570 -2.132 1.415
H -0.742 -0.029 -2.915
C -2.110 0.177 -1.325
C 2.343 -1.476 0.570
C 3.385 -1.632 -0.444
O -0.526 -1.035 1.103
C 1.171 0.642 1.350
O -1.082 1.144 1.282
H 1.257 1.670 1.670
H -1.094 1.700 -2.365
H 1.378 -1.796 0.185
H -2.628 -0.224 1.373
H -2.683 2.101 -0.614
C -0.205 0.123 1.225
H 5.006 -1.832 -2.015
C -2.855 1.052 -0.367
H -3.930 0.867 -0.446
C 4.249 -1.732 -1.278
H -2.255 -0.892 -1.221
C 2.274 -0.057 1.062

Structure: C#CC/C=C\C(=O)OCCC=C

25
C9H13O2P
H -5.583 1.805 -0.288
H -0.245 -0.810 -2.345
C -2.007 2.042 -1.319
C -4.566 1.873 -0.585
C 1.944 -2.766 1.304
O 0.743 1.580 -0.308
H 1.161 -2.770 0.547
O 1.527 -0.492 -0.730
H 0.349 -0.938 3.176
H -1.370 2.266 -0.468
H 2.761 0.795 0.329
H 1.609 -3.340 2.167
H -1.891 2.869 -2.025
H -2.279 0.356 -2.698
C -1.570 0.772 -1.992
H -0.047 -0.688 1.469
H 2.834 -3.251 0.904
C 0.646 0.516 -0.872
H 3.486 -0.715 -0.262
P 2.358 -1.063 1.850
C 2.605 -0.274 0.200
C -0.424 0.109 -1.807
C 0.675 -0.458 2.254
C -3.410 1.964 -0.913
H 0.696 0.618 2.414

Structure: C#CC/C=C\C(=O)OCP(C)C

27
C13H11FO2
H 1.609 -1.957 -0.318
C 0.694 -1.846 -0.882
H -0.959 -0.481 2.850
C -2.014 3.187 0.421
C -0.461 -1.217 -0.209
C 1.676 -2.910 -2.940
C -1.193 -0.248 1.815
H -2.661 3.654 -0.305
H 0.384 4.064 2.656
C -1.136 3.960 1.158
C -1.188 1.233 1.586
C 3.968 -3.209 -1.615
F -1.114 5.288 0.952
H 1.852 -2.324 -3.845
C -0.317 2.047 2.310
H -0.362 -2.114 -2.652
C 0.585 -2.256 -2.145
O -0.149 -0.903 1.062
H 0.341 1.603 3.046
C -0.282 3.420 2.102
H 1.324 -3.886 -3.282
H -2.695 1.184 0.066
O -1.541 -1.010 -0.707
C -2.032 1.814 0.641
C 2.935 -3.077 -2.220
H 4.884 -3.329 -1.091
H -2.150 -0.686 1.544

Structure: C#CC/C=C/C(=O)OCc1ccc(F)cc1

27
C13H11FO2
C 1.901 -1.999 1.784
H -6.215 -0.997 -0.216
H -1.199 2.717 -1.193
F 2.292 -1.989 4.097
C -2.992 -0.208 -1.918
C 2.262 -1.320 2.933
H -3.394 1.932 -1.626
C -2.585 1.211 -1.638
H 2.820 1.755 1.694
C 2.198 0.056 0.541
O 0.898 1.542 -0.881
C -4.257 -0.533 -1.259
O -0.046 -0.324 -1.714
C 2.596 0.022 2.929
C -0.137 0.830 -1.363
H 2.877 0.508 3.852
C 2.143 0.820 -0.748
H 2.902 1.597 -0.773
H 2.260 0.160 -1.603
H -3.114 -0.332 -2.997
C 1.869 -1.298 0.584
C 2.561 0.705 1.720
H 1.649 -3.047 1.837
C -5.299 -0.774 -0.704
H -2.211 -0.899 -1.614
H 1.572 -1.800 -0.326
C -1.351 1.668 -1.399

Structure: C#CC/C=C\C(=O)OCc1ccc(F)cc1